Computed enthalpies of isomers (isolated molecules, 298.15 K)

C8H13O2P (±0.009 eV)

isomer,enthalpy above the lowest of these (eV)
C=CC(=O)/C=C/[C@@H](O)P(C)C,0.032
C=CC(=O)/C=C\[C@@H](O)P(C)C,0.000

C9H14O2 (±0.02 eV)

isomer,enthalpy above the lowest of these (eV)
C=CC[C@@H](O)[C@H](O)CC#CC,1.052
C=CCC(=O)[C@@H](O)C1CCC1,0.347
C=CCCC(=O)[C@@H](O)CC=C,0.127
C=CCCC(=O)[C@@H](O)C(=C)C,0.019
C=CC[C@@H](O)C(=O)CC(=C)C,0.000